## Calculated reaction enthalpies from bond strengths (isolated molecules, 298.15 K, bond dissociation enthalpies in kcal/mol, from a machine-learned potential, ±0.6 kcal/mol)

O=[N+]([O-])C1COC(Cl)C1 + F (hydrogen fluoride) → O=[N+]([O-])C1COC(F)C1 + Cl (hydrogen chloride): ΔH -0.9 kcal/mol
  broken: C-Cl in O=[N+]([O-])C1COC(Cl)C1 82.9, F-H in F (hydrogen fluoride) 136.3
  formed: C-F in O=[N+]([O-])C1COC(F)C1 117.1, Cl-H in Cl (hydrogen chloride) 103.0

O=[N+]([O-])C1COC(c2ccccc2)C1 + CCl (chloromethane) → CC1CC([N+](=O)[O-])CO1 + Clc1ccccc1 (chlorobenzene): ΔH -1.8 kcal/mol
  broken: C-C in O=[N+]([O-])C1COC(c2ccccc2)C1 99.4, C-Cl in CCl (chloromethane) 83.6
  formed: C-C in CC1CC([N+](=O)[O-])CO1 87.9, C-Cl in Clc1ccccc1 (chlorobenzene) 96.9